Calculated forces (kJ/mol/Å, ±0.9) and positions (Å), distorted molecules. Atoms in the order of the SMILES, hydrogens last

CC(=O)CC=C=COC(C)=O

Energy above the relaxed shape: 728.3 kJ/mol

{"atoms": ["C", "C", "O", "C", "C", "C", "C", "O", "C", "C", "O", "H", "H", "H", "H", "H", "H", "H", "H", "H", "H"],
 "forces": [[-453.9, -448.1, 280.8], [23.6, 221.7, -517.0], [-209.7, -214.4, -8.4], [104.2, -427.5, 574.2], [1001.7, 203.8, 2039.0], [-559.5, 566.4, -532.9], [170.2, -825.9, 325.1], [72.8, 404.7, -293.3], [-220.6, -257.2, 498.9], [-526.8, 364.7, -205.0], [330.1, 208.8, -331.0], [-70.0, 219.9, -69.5], [301.0, -87.0, 59.8], [227.1, 342.9, -1.2], [84.1, 382.7, -106.1], [34.9, -34.3, -339.1], [-705.6, -351.0, -1536.1], [88.9, 247.2, -74.8], [-102.7, -166.2, -55.8], [159.6, -70.0, 235.3], [250.4, -281.1, 57.2]],
 "positions": [[-3.511, 2.491, 1.099], [-3.008, 1.45, 0.214], [-3.726, 0.852, -0.536], [-1.598, 1.482, -0.254], [-1.047, 0.312, -1.123], [-0.043, -0.442, -0.414], [0.807, -1.318, -0.189], [2.17, -1.378, -0.239], [3.081, -2.262, 0.094], [4.597, -1.91, -0.395], [2.628, -3.146, 0.927], [-3.27, 1.894, 2.079], [-4.718, 2.657, 0.935], [-3.105, 3.38, 0.932], [-1.132, 2.301, -0.579], [-1.211, 1.459, 1.03], [-1.422, 0.161, -1.859], [0.389, -2.386, 0.231], [4.952, -0.869, -0.026], [4.35, -1.831, -1.561], [5.066, -2.627, 0.123]]}

C=C[C@@H](O)O/C=C/[S@](C)=O

Energy above the relaxed shape: 367.8 kJ/mol

{"atoms": ["C", "C", "C", "O", "O", "C", "C", "S", "C", "O", "H", "H", "H", "H", "H", "H", "H", "H", "H", "H"],
 "forces": [[-933.9, -303.3, 217.2], [604.2, -44.8, 2.1], [148.1, -131.9, 435.9], [-83.2, -659.4, -582.8], [-277.6, 708.0, -325.0], [-115.1, -475.1, 364.1], [422.3, -149.1, -27.2], [-65.0, 190.3, -182.0], [-469.2, 19.4, 588.3], [-25.2, -94.8, 33.1], [823.1, 15.0, -86.7], [-152.9, 296.5, -144.9], [-275.9, 22.1, -2.4], [-24.2, -58.9, -203.0], [-14.2, 708.0, 466.9], [196.3, 21.5, -150.4], [-206.2, -69.8, 95.8], [518.5, 123.3, -444.9], [-83.9, 5.9, -70.4], [13.6, -122.9, 16.3]],
 "positions": [[-0.207, 3.507, -1.84], [-0.973, 2.496, -1.338], [-0.151, 1.367, -0.793], [1.184, 1.673, -0.383], [-0.786, 0.883, 0.513], [-0.539, -0.155, 1.123], [0.428, -1.006, 0.828], [0.749, -2.495, 1.92], [0.547, -3.726, 0.497], [-0.435, -2.437, 2.801], [0.699, 3.58, -2.009], [-0.833, 4.196, -2.21], [-1.977, 2.372, -1.314], [-0.018, 0.384, -1.159], [1.182, 2.378, 0.088], [-1.366, -0.394, 1.94], [1.378, -0.675, 0.222], [1.276, -3.532, -0.073], [-0.427, -3.532, 0.142], [0.606, -4.645, 1.012]]}

OCC[C@@H](O)[C@@H](O)C(F)F

Energy above the relaxed shape: 27.5 kJ/mol

{"atoms": ["O", "C", "C", "C", "O", "C", "O", "C", "F", "F", "H", "H", "H", "H", "H", "H", "H", "H", "H", "H"],
 "forces": [[-93.4, -21.9, 40.4], [33.8, 83.2, 90.6], [-177.5, -123.5, -30.2], [-34.1, -58.9, 135.2], [50.2, 24.6, 10.1], [-82.0, 77.0, 22.2], [-57.9, -217.0, -184.7], [-22.1, -112.3, -139.8], [62.1, 155.8, 125.0], [-14.4, -38.3, 50.2], [42.5, -25.3, -24.8], [24.8, -4.4, -14.6], [-11.1, 7.9, -62.3], [172.7, 39.7, -59.4], [24.5, 12.6, 22.7], [-6.6, 35.5, -91.5], [-8.6, 3.2, -18.8], [24.6, -18.9, -21.2], [78.6, 196.7, 169.9], [-5.9, -15.7, -19.1]],
 "positions": [[-1.609, -2.55, -0.627], [-0.494, -2.016, -1.265], [0.255, -0.986, -0.372], [-0.537, 0.286, -0.201], [-1.824, 0.006, 0.402], [0.181, 1.299, 0.669], [0.268, 0.767, 1.981], [1.548, 1.696, 0.171], [2.026, 2.661, 0.912], [1.468, 2.185, -1.118], [-2.152, -1.821, -0.28], [0.145, -2.859, -1.489], [-0.766, -1.505, -2.175], [1.137, -0.775, -0.886], [0.441, -1.47, 0.58], [-0.771, 0.737, -1.132], [-1.638, -0.149, 1.339], [-0.441, 2.212, 0.713], [0.544, 1.423, 2.553], [2.269, 0.882, 0.194]]}

C[S@@](=O)[C@@H](Cl)CC[N+](=O)[O-]

Energy above the relaxed shape: 33.1 kJ/mol

{"atoms": ["C", "S", "O", "C", "Cl", "C", "C", "N", "O", "O", "H", "H", "H", "H", "H", "H", "H", "H"],
 "forces": [[-8.4, 5.0, 132.6], [24.0, -6.9, 228.1], [34.3, -41.8, -212.6], [-149.7, 95.6, -82.8], [-3.6, 8.0, 54.6], [76.9, 105.9, 42.4], [-100.5, -29.0, 37.0], [129.5, -196.2, 355.4], [-131.1, 190.3, -315.1], [27.7, -0.8, -34.1], [16.7, -34.2, -140.1], [-26.2, 33.7, 7.2], [-7.8, 25.6, -5.9], [102.7, -86.4, 25.1], [20.4, -35.4, -8.2], [-9.9, 11.0, -19.5], [12.6, -32.3, -46.6], [-7.3, -11.8, -17.3]],
 "positions": [[1.278, 2.6, -0.812], [1.677, 1.216, 0.229], [1.286, 1.581, 1.669], [0.388, 0.074, -0.338], [0.807, -0.444, -2.023], [0.244, -1.105, 0.6], [-0.855, -2.035, 0.257], [-2.196, -1.34, 0.387], [-2.609, -0.767, -0.543], [-2.748, -1.413, 1.489], [1.351, 2.307, -1.815], [0.276, 2.905, -0.558], [2.025, 3.339, -0.553], [-0.563, 0.69, -0.447], [1.188, -1.633, 0.601], [0.127, -0.729, 1.623], [-0.824, -2.36, -0.762], [-0.877, -2.848, 0.975]]}

CP(C)/C=C\C=C/O

Energy above the relaxed shape: 542.2 kJ/mol

{"atoms": ["C", "P", "C", "C", "C", "C", "C", "O", "H", "H", "H", "H", "H", "H", "H", "H", "H", "H", "H"],
 "forces": [[290.2, -161.6, -728.2], [593.8, 680.8, -394.9], [-17.4, 453.9, -95.7], [-778.9, -764.4, 7.9], [266.8, 350.2, 123.9], [-1561.6, -496.7, -60.4], [1758.1, 512.4, 586.7], [-96.9, -41.2, -327.2], [-143.2, 96.8, 676.3], [-10.7, 34.8, 50.2], [-82.4, -97.0, 9.4], [248.7, -134.6, 84.3], [-81.2, -69.5, -1.8], [-158.5, -212.9, 147.1], [99.4, 98.6, 105.8], [-261.1, -205.8, -28.9], [119.1, 102.0, -247.7], [-199.2, -73.4, -264.4], [15.0, -72.5, 357.6]],
 "positions": [[-0.614, 2.072, -0.585], [0.329, 0.362, -0.693], [0.377, 0.132, -2.586], [-0.75, -0.667, -0.26], [-0.895, -1.404, 0.856], [-0.153, -1.156, 2.101], [0.964, -1.014, 2.403], [2.028, -0.443, 1.697], [-0.684, 2.187, 0.352], [-1.492, 1.951, -1.221], [0.084, 2.881, -0.958], [-0.718, 0.365, -3.049], [1.045, -0.646, -2.938], [1.015, 1.11, -3.058], [-1.493, -1.065, -1.061], [-1.719, -1.922, 1.112], [-0.771, -1.575, 3.078], [1.472, -0.941, 3.534], [1.78, -0.178, 0.587]]}

CSC1=CCCC1

Energy above the relaxed shape: 483.0 kJ/mol

{"atoms": ["C", "S", "C", "C", "C", "C", "C", "H", "H", "H", "H", "H", "H", "H", "H", "H", "H"],
 "forces": [[-416.1, 88.3, -116.0], [208.1, 6.8, -34.8], [-519.2, -126.4, 143.7], [757.7, 941.0, -349.7], [-171.5, -135.4, 539.3], [-644.7, 282.8, 628.2], [311.0, -471.1, -154.6], [100.2, -53.3, 66.1], [-121.9, -87.5, -80.1], [268.7, 106.4, 133.4], [-156.1, -294.8, 106.5], [-59.3, -9.7, -154.5], [118.0, 82.4, -384.6], [189.3, -97.7, -358.2], [195.8, -170.1, -67.6], [-44.2, -25.3, 22.9], [-16.0, -36.5, 59.9]],
 "positions": [[-2.316, 1.485, -0.359], [-2.346, -0.227, 0.089], [-0.554, -0.371, 0.037], [0.268, 0.556, -0.04], [1.819, 0.185, -0.174], [1.798, -1.242, 0.395], [0.11, -1.537, 0.39], [-2.156, 1.734, -1.429], [-1.782, 2.189, 0.354], [-3.562, 1.505, -0.528], [0.343, 1.75, -0.395], [2.462, 0.767, 0.555], [2.182, 0.008, -1.087], [1.613, -1.038, 1.753], [2.149, -2.145, 0.078], [-0.157, -2.012, 1.314], [-0.036, -2.232, -0.464]]}

CCCC(=O)C[C@@H](O)c1ccc(F)cc1

Energy above the relaxed shape: 71.4 kJ/mol

{"atoms": ["C", "C", "C", "C", "O", "C", "C", "O", "C", "C", "C", "C", "F", "C", "C", "H", "H", "H", "H", "H", "H", "H", "H", "H", "H", "H", "H", "H", "H", "H"],
 "forces": [[-89.8, -125.4, -8.9], [-89.3, 80.0, -76.1], [72.4, -324.7, 33.2], [-590.6, 213.6, 90.5], [555.7, -158.5, 67.4], [-10.4, -2.8, -269.5], [-151.4, -127.5, 44.0], [-35.8, 15.9, -160.3], [52.5, -104.5, 58.9], [-67.9, 280.1, 52.3], [86.7, -220.4, -12.4], [-39.3, 124.1, 44.3], [32.3, -46.9, 27.1], [-66.3, -129.8, -141.6], [16.6, -118.9, -16.9], [91.4, 47.0, 39.5], [23.9, -9.1, 2.4], [-15.6, 30.5, -51.0], [2.9, 10.6, 24.1], [36.1, 10.4, 13.5], [29.4, -6.2, -6.5], [-1.9, 241.7, 28.1], [34.0, 50.0, 18.0], [-17.9, -10.4, 43.6], [79.5, 73.1, 11.0], [65.3, -13.2, 123.2], [-8.2, -91.2, -78.9], [-31.8, 108.7, -8.9], [64.1, 113.0, 125.5], [-26.4, 90.9, -15.7]],
 "positions": [[0.122, -2.152, 3.982], [0.192, -0.661, 4.092], [-0.356, 0.056, 2.817], [0.577, -0.157, 1.603], [1.692, -0.42, 1.692], [-0.088, 0.161, 0.33], [0.947, 0.301, -0.848], [1.614, -0.933, -0.98], [0.256, 0.623, -2.156], [-0.082, 1.908, -2.446], [-0.802, 2.277, -3.592], [-1.081, 1.245, -4.499], [-1.765, 1.594, -5.618], [-0.747, -0.067, -4.239], [-0.076, -0.377, -3.059], [-0.925, -2.516, 3.759], [0.715, -2.503, 3.143], [0.466, -2.668, 4.9], [-0.412, -0.325, 4.928], [1.208, -0.335, 4.245], [-1.374, -0.292, 2.586], [-0.443, 1.066, 2.984], [-0.8, -0.655, 0.066], [-0.648, 1.098, 0.354], [1.607, 1.089, -0.58], [2.057, -1.102, -0.174], [0.144, 2.726, -1.707], [-1.041, 3.266, -3.844], [-1.069, -0.856, -5.002], [0.214, -1.427, -2.846]]}

C=CC1=C[C@@H](C(=C)C)C1

Energy above the relaxed shape: 45.5 kJ/mol

{"atoms": ["C", "C", "C", "C", "C", "C", "C", "C", "C", "H", "H", "H", "H", "H", "H", "H", "H", "H", "H", "H", "H"],
 "forces": [[167.5, 121.6, -267.9], [-8.3, -225.2, 239.4], [71.5, 21.9, -88.0], [-38.3, 64.9, 8.9], [-201.8, 13.0, -42.8], [106.3, 45.4, 67.8], [-343.1, 149.7, -72.9], [213.0, -112.8, 4.5], [88.6, -134.0, 124.3], [-1.5, -39.7, 32.7], [-91.1, 21.6, 67.3], [-75.7, 133.5, -48.1], [1.0, -2.2, -5.8], [1.9, -3.7, 11.0], [210.8, 13.9, 54.5], [104.6, -140.8, 6.7], [-0.1, 30.5, -26.5], [-17.5, 31.2, 57.7], [-133.7, -22.2, -40.8], [-49.4, 40.9, -59.3], [-4.8, -7.4, -22.6]],
 "positions": [[-3.25, 0.181, 1.718], [-2.648, 0.892, 0.689], [-1.429, 0.448, 0.079], [-0.624, 0.927, -0.905], [0.344, -0.232, -0.917], [1.738, -0.016, -0.591], [2.27, 1.169, -0.285], [2.544, -1.244, -0.517], [-0.595, -0.781, 0.225], [-2.823, -0.76, 1.989], [-4.14, 0.543, 2.138], [-2.988, 1.836, 0.413], [-0.659, 1.843, -1.482], [0.254, -0.832, -1.831], [3.247, 1.305, -0.008], [1.609, 2.105, -0.322], [2.134, -1.989, 0.188], [2.632, -1.752, -1.506], [3.612, -1.03, -0.177], [-0.041, -0.944, 1.187], [-1.103, -1.723, 0.022]]}